**Bonds broken and formed, calculated (gas phase, 298.15 K, bond dissociation enthalpies in kcal/mol, from a machine-learned potential, ±0.6 kcal/mol)**

O=C1CCC(C2CC2)CC1O + ClCl → Cl + O=C1CCC(C2CC2)CC1(O)Cl; broken H-C in O=C1CCC(C2CC2)CC1O 78.2, Cl-Cl in ClCl 57.8; formed H-Cl in Cl 103.0, C-Cl in O=C1CCC(C2CC2)CC1(O)Cl 67.2; ΔH 136.0 - 170.2 = -34.2 kcal/mol

CC(=O)Oc1cccc(S(=O)(=O)NC[N+](=O)[O-])c1 + Cl → CC(=O)Cl + O=[N+]([O-])CNS(=O)(=O)c1cccc(O)c1; broken C-O in CC(=O)Oc1cccc(S(=O)(=O)NC[N+](=O)[O-])c1 78.5, Cl-H in Cl 103.0; formed C-Cl in CC(=O)Cl 84.2, O-H in O=[N+]([O-])CNS(=O)(=O)c1cccc(O)c1 90.5; ΔH 181.5 - 174.7 = 6.8 kcal/mol

COC(=O)Cc1ccc(F)cc1 + CCl → CCC(=O)OC + Fc1ccc(Cl)cc1; broken C-C in COC(=O)Cc1ccc(F)cc1 99.0, C-Cl in CCl 83.6; formed C-C in CCC(=O)OC 86.6, C-Cl in Fc1ccc(Cl)cc1 97.0; ΔH 182.6 - 183.6 = -1.0 kcal/mol